**Computed tautomeric equilibria (gas phase, 298.15 K, ±0.3 kcal/mol)**

tautomer A	tautomer B	ΔH (A to B) (kcal/mol)	ΔG (A to B) (kcal/mol)
OC(O)=C1C2CC12	O=C(O)C1C2CC21	-38.4	-37.5